## Vibrations (computed, gas phase, harmonic)

### CCO[C@H]1C[C@@H]2CC[C@H]2N1, C8H15NO

Frequencies (harmonic, cm-1): 50, 86, 127, 175, 256, 269, 308, 352, 388, 455, 525, 565, 636, 672, 774, 825, 828, 847, 881, 906, 926, 929, 951, 996, 1039, 1053, 1078, 1109, 1137, 1138, 1164, 1187, 1191, 1201, 1218, 1223, 1246, 1262, 1273, 1302, 1317, 1339, 1365, 1404, 1421, 1430, 1438, 1451, 1489, 1492, 1493, 1508, 1510, 1536, 2956, 2979, 2996, 3037, 3048, 3054, 3062, 3073, 3076, 3128, 3133, 3136, 3139, 3147, 3547
Zero-point energy: 6.153 eV
Entropy at 298.15 K (vibrations below 60 cm^-1 counted as 60): 401.8 J/(mol K)
Rotational constants (GHz): 3.113, 0.719, 0.691

### C1CN[C@]23CCSC[C@H]2C[C@H]3C1, C10H17NS

Frequencies (harmonic, cm-1): 109, 132, 168, 198, 262, 310, 328, 364, 395, 421, 429, 481, 509, 519, 588, 625, 673, 724, 753, 800, 810, 830, 860, 882, 899, 912, 943, 960, 979, 1014, 1043, 1048, 1067, 1088, 1106, 1123, 1134, 1146, 1182, 1188, 1208, 1226, 1232, 1244, 1261, 1264, 1280, 1295, 1312, 1336, 1341, 1358, 1372, 1381, 1389, 1454, 1460, 1478, 1488, 1491, 1498, 1506, 1511, 1530, 2964, 3020, 3035, 3039, 3048, 3052, 3058, 3069, 3078, 3079, 3081, 3089, 3093, 3106, 3113, 3128, 3506
Zero-point energy: 7.097 eV
Entropy at 298.15 K (vibrations below 60 cm^-1 counted as 60): 408.3 J/(mol K)
Rotational constants (GHz): 1.539, 0.681, 0.561

### C1CN[C@]23CCSC[C@H]2C[C@@H]3C1, C10H17NS

Frequencies (harmonic, cm-1): 89, 109, 158, 201, 232, 247, 288, 309, 374, 429, 442, 458, 489, 572, 630, 652, 679, 705, 748, 770, 800, 814, 850, 885, 904, 940, 973, 985, 988, 1008, 1013, 1045, 1054, 1096, 1104, 1118, 1136, 1154, 1177, 1186, 1214, 1235, 1245, 1257, 1271, 1288, 1296, 1307, 1315, 1335, 1339, 1359, 1374, 1382, 1396, 1398, 1463, 1468, 1473, 1484, 1493, 1495, 1504, 1512, 3020, 3030, 3031, 3035, 3040, 3046, 3048, 3051, 3060, 3071, 3080, 3085, 3092, 3102, 3112, 3119, 3506
Zero-point energy: 7.082 eV
Entropy at 298.15 K (vibrations below 60 cm^-1 counted as 60): 416.4 J/(mol K)
Rotational constants (GHz): 1.739, 0.609, 0.528

### C1CN[C@]23CCSC[C@@H]2C[C@H]3C1, C10H17NS

Frequencies (harmonic, cm-1): 101, 148, 160, 171, 241, 257, 306, 332, 406, 418, 445, 464, 497, 554, 573, 636, 659, 694, 736, 790, 824, 836, 870, 877, 911, 924, 948, 965, 987, 1011, 1029, 1048, 1063, 1097, 1107, 1115, 1136, 1163, 1182, 1207, 1217, 1225, 1240, 1246, 1261, 1273, 1289, 1301, 1318, 1337, 1342, 1368, 1374, 1388, 1417, 1455, 1473, 1483, 1493, 1494, 1501, 1504, 1510, 1521, 2968, 3022, 3034, 3035, 3037, 3058, 3066, 3068, 3071, 3077, 3079, 3090, 3093, 3120, 3123, 3128, 3491
Zero-point energy: 7.097 eV
Entropy at 298.15 K (vibrations below 60 cm^-1 counted as 60): 412.3 J/(mol K)
Rotational constants (GHz): 1.481, 0.684, 0.590